## Computed isomers (gas phase, 298.15 K)

### C6H11NO2 (±0.19 kcal/mol)

isomer	enthalpy above the lowest of these (kcal/mol)
COC(=O)/C(C)=C\CN	0.7
COC(=O)/C(C)=C/CN	0.0

### C13H17N3O3S (±0.9 kcal/mol)

isomer	enthalpy above the lowest of these (kcal/mol)
C#C[C@@]1(Oc2onnc2NC(C)=O)C[C@@]1(S)C(C)(C)C	95.1
C[C@@]1(C(=O)c2cncs2)N[C@@H]([N+](=O)[O-])C[C@@H]2CCC[C@H]21	49.7
N#C[C@@H]1CC[C@@H](C(=O)[C@@H]2O[C@H]3[C@@H]2SCN[C@H]3C(N)=O)C1	8.7
O=C(Oc1cnsn1)[C@@]12CCN[C@@H]1C[C@@H]1OCCC[C@H]12	0.0

### C11H12N2S (±0.6 kcal/mol)

isomer	enthalpy above the lowest of these (kcal/mol)
CC#CNC(=S)Nc1ccc(C)cc1	28.8
N[C@@H](Cc1cccs1)c1ccncc1	0.0
CSc1cc(Cc2ccccc2)[nH]n1	4.3
CC#CNC(=S)NCc1ccccc1	29.5
N[C@@H](Cc1ccncc1)c1cccs1	0.1